Conformers, calculated (isolated molecules, atoms numbered as in the SMILES, hydrogens last, machine-learned potential, ±0.1 kcal/mol)

**C=CCC(=S)[S@](C)=O**

| conformer | shape | relative energy (kcal/mol) |
| --- | --- | --- |
| 1 | C1-C2-C3-C4 107°; C2-C3-C4-S5 90°; C3-C4-S6-C7 109° | 0.00 |
| 2 | C1-C2-C3-C4 -105°; C2-C3-C4-S5 -90°; C3-C4-S6-C7 122° | 0.10 |
| 3 | C1-C2-C3-C4 -105°; C2-C3-C4-S5 109°; C3-C4-S6-C7 112° | 0.21 |
| 4 | C1-C2-C3-C4 109°; C2-C3-C4-S5 -101°; C3-C4-S6-C7 115° | 0.44 |
| 5 | C1-C2-C3-C4 123°; C2-C3-C4-S5 6°; C3-C4-S6-C7 117° | 0.51 |

**C=CCC(=S)[N+](=O)[O-]**

| conformer | shape | relative energy (kcal/mol) |
| --- | --- | --- |
| 1 | C1-C2-C3-C4 -106°; C2-C3-C4-S5 -119°; C3-C4-N6-O7 -125° | 0.00 |
| 2 | C1-C2-C3-C4 -114°; C2-C3-C4-S5 124°; C3-C4-N6-O7 -46° | 0.47 |
| 3 | C1-C2-C3-C4 -12°; C2-C3-C4-S5 114°; C3-C4-N6-O7 -50° | 0.66 |
| 4 | C1-C2-C3-C4 110°; C2-C3-C4-S5 -91°; C3-C4-N6-O7 151° | 1.02 |

**C=CCC(=S)c1ccc([N+](=O)[O-])cc1**

| conformer | shape | relative energy (kcal/mol) |
| --- | --- | --- |
| 1 | C1-C2-C3-C4 7°; C2-C3-C4-S5 -96°; C3-C4-C6-C7 -14°; C8-C9-N10-O11 178° | 0.00 |
| 2 | C1-C2-C3-C4 -126°; C2-C3-C4-S5 -112°; C3-C4-C6-C7 -159°; C8-C9-N10-O11 -179° | 0.07 |
| 3 | C1-C2-C3-C4 115°; C2-C3-C4-S5 -116°; C3-C4-C6-C7 -156°; C8-C9-N10-O11 -178° | 0.12 |